## Geometry, calculated (isolated molecules, Å, at the energy minimum)

### OCC/N=C\CCl, C4H8ClNO

15
C4H8ClNO
O 2.149 -1.806 0.123
C 0.816 -1.968 -0.310
C 0.132 -0.623 -0.453
N 0.214 0.067 0.830
C -0.379 1.180 0.960
C -1.178 1.859 -0.121
Cl -1.763 3.448 0.412
H 2.102 -1.261 0.916
H 0.250 -2.589 0.390
H 0.853 -2.479 -1.270
H 0.647 -0.036 -1.219
H -0.908 -0.758 -0.767
H -0.314 1.693 1.915
H -0.573 2.010 -1.012
H -2.047 1.263 -0.394

Rotational constants (GHz): 9.765, 0.689, 0.666

### C=C[C@]1(Oc2ccnnc2)CC[C@H](CN(C)C)C1, C14H21N3O

39
C14H21N3O
C 0.499 -3.898 -0.057
C 0.202 -2.832 0.682
C 0.232 -1.411 0.208
O 0.895 -1.272 -1.068
C 2.234 -1.369 -1.174
C 3.125 -1.907 -0.268
C 4.470 -1.896 -0.644
N 4.939 -1.419 -1.790
N 4.068 -0.908 -2.667
C 2.780 -0.883 -2.373
C 0.761 -0.381 1.210
C 0.293 0.961 0.640
C -1.035 0.658 -0.093
C -2.237 1.322 0.562
N -2.153 2.772 0.615
C -2.218 3.365 -0.709
C -3.224 3.299 1.441
C -1.175 -0.874 -0.062
H 0.839 -3.799 -1.078
H 0.411 -4.895 0.349
H -0.145 -2.960 1.702
H 2.822 -2.336 0.672
H 5.220 -2.302 0.020
H 2.125 -0.455 -3.120
H 0.278 -0.585 2.168
H 1.835 -0.429 1.369
H 1.035 1.344 -0.059
H 0.155 1.717 1.411
H -0.963 0.981 -1.130
H -3.159 0.997 0.046
H -2.307 0.962 1.593
H -1.364 3.059 -1.309
H -3.139 3.086 -1.245
H -2.191 4.449 -0.617
H -3.154 2.880 2.444
H -3.133 4.381 1.512
H -4.221 3.062 1.036
H -1.576 -1.302 -0.980
H -1.822 -1.184 0.763

Rotational constants (GHz): 0.804, 0.214, 0.187

### C=C/C=C(/OC(C)=O)C(=O)c1ccccc1, C13H12O3

28
C13H12O3
C 2.480 2.743 0.572
C 1.470 1.951 0.191
C 1.667 0.855 -0.739
C 0.739 -0.003 -1.186
O 1.111 -0.861 -2.212
C 0.750 -2.162 -2.029
C 0.986 -2.958 -3.271
O 0.300 -2.567 -0.993
C -0.730 -0.012 -0.884
O -1.513 -0.155 -1.803
C -1.194 0.162 0.516
C -0.429 -0.279 1.596
C -0.915 -0.138 2.889
C -2.154 0.456 3.107
C -2.920 0.893 2.029
C -2.448 0.734 0.734
H 3.484 2.587 0.199
H 2.322 3.560 1.259
H 0.476 2.132 0.576
H 2.663 0.743 -1.155
H 0.915 -4.014 -3.040
H 0.223 -2.689 -4.000
H 1.957 -2.718 -3.697
H 0.530 -0.744 1.417
H -0.329 -0.491 3.726
H -2.525 0.575 4.115
H -3.885 1.350 2.200
H -3.032 1.048 -0.119

Rotational constants (GHz): 0.747, 0.398, 0.314